Proton affinities, calculated (gas phase, 298.15 K, machine-learned potential, ±0.02 eV)

N#CCCBC1CO1

| ion formed | atom | proton affinity (eV) |
| --- | --- | --- |
| N#CCCBC1C[OH+]1 | O | 8.307 |
| [NH+]#CCCBC1CO1 | N | 8.202 |

N#Cc1ccc(BCCO)cc1

| ion formed | atom | proton affinity (eV) |
| --- | --- | --- |
| N#Cc1ccc(BCC[OH2+])cc1 | O | 8.113 |

N#Cc1ccc(BCN)cc1

| ion formed | atom | proton affinity (eV) |
| --- | --- | --- |
| N#Cc1ccc(BC[NH3+])cc1 | N | 9.443 |
| [NH+]#Cc1ccc(BCN)cc1 | N | 8.473 |

NBCOc1ccccc1

| ion formed | atom | proton affinity (eV) |
| --- | --- | --- |
| NBC[OH+]c1ccccc1 | O | 8.406 |
| [NH3+]BCOc1ccccc1 | N | 8.325 |

NC(=O)BCc1ccccc1

| ion formed | atom | proton affinity (eV) |
| --- | --- | --- |
| NC(=[OH+])BCc1ccccc1 | O | 9.535 |

NC(=O)CBCCl

| ion formed | atom | proton affinity (eV) |
| --- | --- | --- |
| NC(=[OH+])CBCCl | O | 9.285 |

Nc1ccc(BCC(F)(F)F)cc1

| ion formed | atom | proton affinity (eV) |
| --- | --- | --- |
| [NH3+]c1ccc(BCC(F)(F)F)cc1 | N | 8.776 |

Nc1ccc(BCCF)cc1

| ion formed | atom | proton affinity (eV) |
| --- | --- | --- |
| [NH3+]c1ccc(BCCF)cc1 | N | 8.921 |

Nc1ccc(BCOC(F)(F)F)cc1

| ion formed | atom | proton affinity (eV) |
| --- | --- | --- |
| [NH3+]c1ccc(BCOC(F)(F)F)cc1 | N | 8.845 |
| Nc1ccc(BC[OH+]C(F)(F)F)cc1 | O | 7.802 |

Nc1ccc(CB[SiH3])cc1

| ion formed | atom | proton affinity (eV) |
| --- | --- | --- |
| [NH3+]c1ccc(CB[SiH3])cc1 | N | 9.086 |

Nc1ccc(CBc2ccncc2)cc1

| ion formed | atom | proton affinity (eV) |
| --- | --- | --- |
| Nc1ccc(CBc2cc[nH+]cc2)cc1 | N | 10.077 |
| [NH3+]c1ccc(CBc2ccncc2)cc1 | N | 9.172 |